# Computed electron affinities of radicals (isolated molecules, 298.15 K, machine-learned potential, ±2 kJ/mol)

radical: anion | electron affinity (kJ/mol)
[CH2]C(=O)NN1CCC(S)CC1=O: [CH2-]C(=O)NN1CCC(S)CC1=O | 213.3
CC(=O)NN1CCC(S)[CH]C1=O: CC(=O)NN1CCC(S)[CH-]C1=O | 214.2
CC(=O)NN1CCC([S])CC1=O: CC(=O)NN1CCC([S-])CC1=O | 263.9
CC(=O)[N]N1CCC(S)CC1=O: CC(=O)[N-]N1CCC(S)CC1=O | 271.8